Computed enthalpies of isomers (gas phase, 298.15 K, ±0.3 kcal/mol)

C9H10N8O3:

isomer: relative enthalpy (kcal/mol)
CO/N=C\c1cc(C)nnc1NC(=O)Nc1nnon1: 5.2
CO/N=C/c1cc(C)nnc1NC(=O)Nc1nnon1: 0.0

C12H18N4OS:

CS[C@@H]1Nc2ccnc(N)c2CC[C@@H]1NC(C)=O: 0.6
CS[C@@H]1Nc2ccnc(N)c2CC[C@H]1NC(C)=O: 0.0